**Conformers, calculated (gas phase, atoms numbered as in the SMILES, hydrogens last, ±0.1 kcal/mol)**

**C#CN[C@]1(/N=N/c2cncnc2)CCOO1**

| conformer | shape | ΔE (kcal/mol) |
| --- | --- | --- |
| 1 | C2-N3-C4-N5 179°; N3-C4-N5-N6 15°; N5-N6-C7-C8 163° | 0.00 |
| 2 | C2-N3-C4-N5 167°; N3-C4-N5-N6 108°; N5-N6-C7-C8 13° | 2.08 |
| 3 | C2-N3-C4-N5 63°; N3-C4-N5-N6 -103°; N5-N6-C7-C8 -170° | 2.11 |
| 4 | C2-N3-C4-N5 -56°; N3-C4-N5-N6 -164°; N5-N6-C7-C8 7° | 3.14 |

**C=C[C@H](F)OC/C=C/O**

| conformer | shape | ΔE (kcal/mol) |
| --- | --- | --- |
| 1 | C1-C2-C3-F4 -8°; C2-C3-O5-C6 -170°; C3-O5-C6-C7 72°; O5-C6-C7-C8 -115°; C7-C8-O9-H18 1° | 0.00 |
| 2 | C1-C2-C3-F4 -114°; C2-C3-O5-C6 -172°; C3-O5-C6-C7 -178°; O5-C6-C7-C8 -113°; C7-C8-O9-H18 -1° | 0.51 |
| 3 | C1-C2-C3-F4 128°; C2-C3-O5-C6 -173°; C3-O5-C6-C7 168°; O5-C6-C7-C8 115°; C7-C8-O9-H18 0° | 0.56 |
| 4 | C1-C2-C3-F4 -111°; C2-C3-O5-C6 -172°; C3-O5-C6-C7 69°; O5-C6-C7-C8 -118°; C7-C8-O9-H18 179° | 0.66 |
| 5 | C1-C2-C3-F4 -8°; C2-C3-O5-C6 -172°; C3-O5-C6-C7 -94°; O5-C6-C7-C8 -113°; C7-C8-O9-H18 -1° | 1.11 |

**C=C[C@H](F)OC/C=C\O**

| conformer | shape | ΔE (kcal/mol) |
| --- | --- | --- |
| 1 | C1-C2-C3-F4 -124°; C2-C3-O5-C6 -172°; C3-O5-C6-C7 72°; O5-C6-C7-C8 33°; C7-C8-O9-H18 -6°; hydrogen bond O9-H···O5 1.96 Å | 0.00 |
| 2 | C1-C2-C3-F4 -114°; C2-C3-O5-C6 178°; C3-O5-C6-C7 57°; O5-C6-C7-C8 -96°; C7-C8-O9-H18 14° | 0.59 |
| 3 | C1-C2-C3-F4 -4°; C2-C3-O5-C6 -171°; C3-O5-C6-C7 176°; O5-C6-C7-C8 4°; C7-C8-O9-H18 0°; hydrogen bond O9-H···O5 1.88 Å | 0.92 |
| 4 | C1-C2-C3-F4 127°; C2-C3-O5-C6 178°; C3-O5-C6-C7 57°; O5-C6-C7-C8 -96°; C7-C8-O9-H18 14° | 1.01 |
| 5 | C1-C2-C3-F4 -3°; C2-C3-O5-C6 55°; C3-O5-C6-C7 170°; O5-C6-C7-C8 -7°; C7-C8-O9-H18 0°; hydrogen bond O9-H···O5 1.87 Å | 1.77 |